Computed geometry and vibrations (isolated molecules, Å, at the energy minimum)

c1nnncc1O[C@H]1N[C@H]1COC1CCC1, C10H14N4O2:

30
C10H14N4O2
C -0.1533 0.5164 -3.0935
N -0.3707 0.5883 -4.4003
N -1.5261 0.1711 -4.9067
N -2.4606 -0.3290 -4.1290
C -2.2760 -0.4231 -2.8068
C -1.1038 0.0121 -2.2173
O -0.8089 -0.0042 -0.9006
C -1.8110 -0.4781 -0.0463
N -2.0013 -1.9100 -0.0407
C -1.3948 -1.2477 1.1344
C 0.0398 -1.6228 1.3999
O 0.6465 -0.7635 2.3392
C 1.0301 0.4724 1.7847
C 2.2025 0.5051 0.7844
C 2.6715 1.7970 1.4943
C 1.8396 1.3658 2.7245
H 0.8040 0.8723 -2.7375
H -3.0920 -0.8612 -2.2529
H -2.6740 0.1755 0.0023
H -2.9715 -2.1520 0.1210
H -2.0063 -1.1303 2.0209
H 0.5947 -1.6439 0.4588
H 0.0624 -2.6213 1.8334
H 0.1640 1.0038 1.3774
H 1.9760 0.5453 -0.2782
H 2.8826 -0.3212 0.9903
H 3.7399 1.9330 1.6320
H 2.2571 2.6855 1.0219
H 1.3116 2.1244 3.2960
H 2.4279 0.7404 3.3942

Vibrational wavenumbers, cm⁻¹: 29, 41, 43, 62, 82, 105, 144, 183, 208, 241, 298, 347, 368, 393, 460, 473, 504, 533, 608, 617, 649, 660, 761, 776, 794, 841, 853, 872, 909, 916, 930, 950, 956, 956, 968, 971, 1019, 1030, 1046, 1070, 1072, 1084, 1095, 1156, 1159, 1172, 1194, 1202, 1215, 1239, 1249, 1252, 1262, 1264, 1275, 1304, 1308, 1322, 1372, 1388, 1402, 1415, 1422, 1478, 1484, 1492, 1502, 1518, 1584, 1607, 3023, 3045, 3066, 3075, 3078, 3108, 3128, 3134, 3145, 3146, 3158, 3194, 3218, 3530
Zero-point energy: 6.646 eV
Entropy at 298.15 K (vibrations below 60 cm^-1 counted as 60): 507.0 J/(mol K)
Rotational constants (GHz): 0.950, 0.297, 0.238

C#C/C=N/CCc1ccccc1, C11H11N:

23
C11H11N
C -0.4226 -1.7974 3.8899
C 0.0701 -1.0301 3.1000
C 0.7050 -0.1725 2.1439
N 0.3088 1.0238 1.9628
C 0.9992 1.7803 0.9374
C 0.0695 1.9924 -0.2631
C -0.2153 0.7064 -0.9872
C 0.6301 0.2680 -2.0069
C 0.4076 -0.9467 -2.6458
C -0.6678 -1.7443 -2.2691
C -1.5171 -1.3178 -1.2541
C -1.2908 -0.1018 -0.6178
H -0.8702 -2.4546 4.5931
H 1.5382 -0.6041 1.5829
H 1.9194 1.2828 0.6063
H 1.2602 2.7500 1.3611
H -0.8576 2.4407 0.0943
H 0.5447 2.7026 -0.9413
H 1.4661 0.8877 -2.3070
H 1.0689 -1.2675 -3.4384
H -0.8438 -2.6884 -2.7646
H -2.3548 -1.9321 -0.9550
H -1.9476 0.2226 0.1785

Vibrational wavenumbers, cm⁻¹: 28, 40, 82, 113, 134, 186, 270, 334, 374, 411, 423, 470, 508, 557, 593, 629, 656, 658, 712, 766, 784, 861, 886, 928, 938, 988, 996, 1005, 1009, 1020, 1050, 1060, 1083, 1112, 1172, 1199, 1218, 1232, 1250, 1332, 1354, 1365, 1374, 1394, 1485, 1488, 1504, 1534, 1632, 1654, 1671, 2167, 2984, 3046, 3051, 3086, 3104, 3166, 3177, 3187, 3196, 3207, 3463
Zero-point energy: 5.105 eV
Entropy at 298.15 K (vibrations below 60 cm^-1 counted as 60): 438.3 J/(mol K)
Rotational constants (GHz): 1.368, 0.659, 0.505

C#C/C=N\CCc1ccccc1, C11H11N:

23
C11H11N
C -0.0041 1.1802 -2.6615
C 0.1525 0.0151 -2.3866
C 0.3982 -1.3668 -2.0694
N -0.3215 -2.1193 -1.3324
C -1.5079 -1.5633 -0.7098
C -1.2471 -1.3412 0.7857
C -0.2743 -0.2212 1.0269
C 1.0942 -0.4676 1.1269
C 1.9967 0.5808 1.2773
C 1.5401 1.8922 1.3316
C 0.1756 2.1493 1.2409
C -0.7212 1.0990 1.0895
H -0.1499 2.2071 -2.8898
H 1.2935 -1.7993 -2.5046
H -1.8267 -0.6234 -1.1704
H -2.3041 -2.2985 -0.8236
H -0.8711 -2.2707 1.2138
H -2.2000 -1.1138 1.2654
H 1.4527 -1.4877 1.0803
H 3.0548 0.3720 1.3527
H 2.2403 2.7071 1.4494
H -0.1885 3.1661 1.2913
H -1.7823 1.3037 1.0164

Vibrational wavenumbers, cm⁻¹: 28, 49, 75, 106, 176, 199, 277, 334, 379, 392, 411, 495, 548, 598, 629, 654, 663, 679, 710, 765, 785, 850, 860, 916, 926, 972, 986, 990, 1003, 1019, 1039, 1051, 1066, 1110, 1172, 1199, 1217, 1232, 1259, 1333, 1358, 1366, 1376, 1400, 1486, 1489, 1510, 1534, 1632, 1653, 1655, 2152, 3020, 3050, 3091, 3103, 3140, 3164, 3175, 3185, 3194, 3206, 3458
Zero-point energy: 5.117 eV
Entropy at 298.15 K (vibrations below 60 cm^-1 counted as 60): 433.8 J/(mol K)
Rotational constants (GHz): 1.375, 0.804, 0.683

O[C@H]1C[C@H]2CC[C@]2(/C=N/c2c[nH]nn2)C1, C10H14N4O:

29
C10H14N4O
O 0.2076 -2.3174 -1.3960
C -0.9573 -1.9870 -0.6740
C -0.7009 -1.8670 0.8757
C -1.5881 -0.6831 1.1868
C -1.7493 0.5274 2.1362
C -2.2046 1.2995 0.8531
C -1.3361 0.2931 0.0254
C 0.0640 0.8202 0.0296
N 0.9665 0.3864 -0.7682
C 2.2410 0.9497 -0.6825
C 3.3120 0.6354 -1.4829
N 4.2998 1.4250 -1.0144
N 3.8850 2.1836 0.0112
N 2.6341 1.8977 0.2166
C -1.6014 -0.6264 -1.1554
H 0.7377 -1.5074 -1.3914
H -1.6543 -2.8023 -0.8615
H 0.3559 -1.6614 1.0430
H -0.9607 -2.7883 1.3930
H -2.6171 -1.0236 1.0230
H -2.4614 0.4354 2.9519
H -0.8055 0.9094 2.5206
H -1.9587 2.3566 0.7746
H -3.2665 1.1509 0.6667
H 0.3052 1.6130 0.7382
H 3.4296 -0.0500 -2.3005
H 5.2517 1.5002 -1.3244
H -1.1528 -0.3225 -2.0985
H -2.6754 -0.7471 -1.2961

Vibrational wavenumbers, cm⁻¹: 25, 69, 83, 118, 161, 209, 231, 272, 326, 358, 390, 438, 447, 500, 507, 534, 581, 602, 638, 670, 690, 731, 757, 791, 805, 811, 844, 897, 900, 927, 953, 974, 979, 996, 1025, 1035, 1044, 1054, 1070, 1091, 1127, 1128, 1161, 1173, 1190, 1222, 1237, 1239, 1255, 1258, 1265, 1282, 1316, 1330, 1339, 1345, 1358, 1416, 1440, 1485, 1486, 1491, 1498, 1503, 1513, 1595, 1673, 2996, 3062, 3068, 3070, 3078, 3080, 3092, 3123, 3128, 3129, 3142, 3295, 3671, 3672
Zero-point energy: 6.600 eV
Entropy at 298.15 K (vibrations below 60 cm^-1 counted as 60): 459.5 J/(mol K)
Rotational constants (GHz): 1.104, 0.398, 0.328

O[C@H]1C[C@H]2CC[C@]2(/C=N\c2c[nH]nn2)C1, C10H14N4O:

29
C10H14N4O
O 0.9242 -2.9333 0.3899
C -0.0042 -2.2389 1.2184
C 0.8504 -1.4098 2.2343
C 0.2216 -0.0408 2.0571
C 0.5449 1.4711 2.0503
C -0.4883 1.5475 0.8733
C -0.1175 0.0590 0.5781
C 1.1129 0.0594 -0.3024
N 1.1994 0.4040 -1.5313
C 0.1016 0.8219 -2.2744
C 0.2030 1.3937 -3.5230
N -1.0735 1.6209 -3.8823
N -1.9354 1.2102 -2.9377
N -1.2291 0.7271 -1.9585
C -0.8869 -1.2444 0.3880
H 0.4294 -3.4256 -0.2684
H -0.6358 -2.9612 1.7411
H 0.7822 -1.8088 3.2439
H 1.8901 -1.4649 1.9162
H -0.7551 -0.0943 2.5519
H 1.5504 1.6963 1.6969
H 0.3379 2.0376 2.9544
H -0.3111 2.2711 0.0823
H -1.5084 1.6436 1.2413
H 2.0531 -0.2639 0.1374
H 1.0516 1.6348 -4.1340
H -1.4323 2.0286 -4.7265
H -1.8827 -1.1577 0.8250
H -0.9924 -1.5833 -0.6413

Vibrational wavenumbers, cm⁻¹: 17, 77, 81, 105, 165, 179, 238, 267, 292, 320, 337, 411, 438, 482, 506, 540, 585, 608, 638, 663, 693, 718, 740, 797, 811, 813, 820, 891, 900, 918, 920, 951, 974, 989, 1017, 1033, 1047, 1048, 1069, 1075, 1125, 1130, 1152, 1187, 1188, 1214, 1237, 1242, 1247, 1251, 1255, 1273, 1299, 1309, 1331, 1335, 1352, 1407, 1431, 1439, 1482, 1487, 1498, 1506, 1512, 1573, 1685, 2994, 3029, 3058, 3070, 3075, 3075, 3115, 3119, 3128, 3131, 3145, 3299, 3671, 3835
Zero-point energy: 6.575 eV
Entropy at 298.15 K (vibrations below 60 cm^-1 counted as 60): 463.1 J/(mol K)
Rotational constants (GHz): 1.185, 0.418, 0.373

O[C@H]1C[C@@H]2CC[C@]2(/C=N/c2c[nH]nn2)C1, C10H14N4O:

29
C10H14N4O
O -0.4922 -1.0293 -2.1678
C -1.0299 0.2751 -2.0463
C -2.2782 0.2980 -1.1403
C -1.7973 0.7521 0.2418
C -2.0136 2.2311 0.6494
C -0.5025 2.3626 0.9331
C -0.2549 1.0571 0.1413
C 0.6358 0.0583 0.7871
N 1.1997 -0.8780 0.1232
C 1.9708 -1.8130 0.8132
C 2.5966 -2.9035 0.2614
N 3.2015 -3.4873 1.3157
N 2.9770 -2.8128 2.4536
N 2.2282 -1.7944 2.1524
C -0.0571 1.2436 -1.3676
H 0.1769 -1.1382 -1.4740
H -1.2723 0.5989 -3.0586
H -2.7274 -0.6928 -1.1332
H -3.0198 1.0009 -1.5258
H -2.0514 0.0625 1.0453
H -2.6864 2.4190 1.4824
H -2.3336 2.8332 -0.2004
H -0.2798 2.2321 1.9920
H 0.0095 3.2528 0.5717
H 0.7556 0.1222 1.8703
H 2.6457 -3.2796 -0.7426
H 3.7662 -4.3168 1.3432
H 0.9708 1.0805 -1.6883
H -0.3380 2.2655 -1.6319

Vibrational wavenumbers, cm⁻¹: 28, 56, 76, 85, 110, 185, 216, 248, 305, 330, 360, 410, 440, 455, 504, 580, 601, 636, 649, 687, 728, 734, 764, 799, 808, 829, 842, 851, 891, 937, 962, 978, 979, 1002, 1022, 1038, 1042, 1053, 1068, 1082, 1107, 1127, 1162, 1179, 1220, 1225, 1240, 1263, 1265, 1270, 1274, 1319, 1325, 1329, 1330, 1342, 1359, 1376, 1404, 1475, 1481, 1488, 1497, 1499, 1505, 1597, 1682, 3042, 3044, 3057, 3065, 3073, 3079, 3085, 3111, 3112, 3116, 3130, 3296, 3612, 3673
Zero-point energy: 6.584 eV
Entropy at 298.15 K (vibrations below 60 cm^-1 counted as 60): 470.9 J/(mol K)
Rotational constants (GHz): 1.282, 0.349, 0.299